# Reaction thermochemistry (computed, isolated molecules, 298.15 K, ±2 kJ/mol)

reaction	type	heat of reaction (kJ/mol)
CC(C)CC=CBr + bromine, BrBr = CC(C)CC(Br)C(Br)Br	addition of bromine to the C=C bond	-99
CC(C)CC=CBr + 1,3-butadiene, C=CC=C = CC(C)CC1CC=CCC1Br	Diels-Alder reaction with 1,3-butadiene	-175
CC(C)CC=CBr + methane, C = propane, CCC + CCC=CBr	exchange of groups with methane	21
CC(C)CC=CBr + methane, C = ethane, CC + CCCC=CBr	exchange of groups with methane	20